# Tautomers (computed, isolated molecules, 298.15 K, from a machine-learned potential, ±1.7 kJ/mol)

| tautomer A | tautomer B | ΔH (A to B) (kJ/mol) | ΔG (A to B) (kJ/mol) |
| --- | --- | --- | --- |
| N=C(O)c1ncccc1CN | NCc1cccnc1C(N)=O | -46.5 | -48.6 |
| C#CC(N)C(O)=NCO | C#CC(N)C(=O)NCO | -64.0 | -64.3 |
| C#CC(N)=C(O)NCO | C#CC(N)C(=O)NCO | -59.0 | -58.2 |
| C#CC(=N)C(O)NCO | C#CC(N)C(=O)NCO | -84.6 | -84.2 |